**Enthalpies of isomers, calculated (isolated molecules, 298.15 K)**

**C9H9N3O (±0.2 kcal/mol)**

isomer: relative enthalpy (kcal/mol)
NC(=O)/C=C\C=N\c1ccncc1: 0.0
NC(=O)/C=C/C=N/c1ccncc1: 0.0
NC(=O)/C=C/C=N\c1ccncc1: 1.4
NC(=O)/C=C\C=N/c1ccncc1: 3.1

**C10H17NO (±0.2 kcal/mol)**

CC(=O)[C@@H]1CCC[C@@H]2CNC[C@H]21: 0.0
CC(=O)[C@@H]1CCC[C@@H]2CNC[C@@H]21: 0.4
CC(=O)[C@@H]1CCC[C@H]2CNC[C@H]21: 1.1
CC(=O)[C@@H]1CCC[C@H]2CNC[C@@H]21: 2.5

**C6H8N2 (±0.4 kcal/mol)**

N#CCN1C=CCC1: 0.0
C=C(C)[C@@H]1N[C@H]1C#N: 15.4
C=CN1C[C@@H]1CC#N: 21.9
C=C[C@@H]1C[N@@]1CC#N: 23.7

**C12H17N3O (±0.3 kcal/mol)**

CN[C@@H]1CC[C@@H](NC(=O)c2ccccc2)N1: 0.0
CN[C@@H]1CC[C@H](NC(=O)c2ccccc2)N1: 0.5

**C12H21N3O5 (±0.3 kcal/mol)**

CC(=O)N[C@@]1(C(=O)O)CCO[C@H](CO[C@H]2CCNC2)N1: 0.0
CC(=O)N[C@@]1(C(=O)O)CCO[C@@H](CO[C@H]2CCNC2)N1: 0.7
CC(=O)N[C@@]1(C(=O)O)CCO[C@H](CO[C@@H]2CCNC2)N1: 1.1
CC(=O)N[C@@]1(C(=O)O)CCO[C@@H](CO[C@@H]2CCNC2)N1: 1.6

**C6H5N11O2S2 (±0.3 kcal/mol)**

O/C(=C(\CS)n1nnnc1Sc1nn[nH]n1)c1nnno1: 0.0
O/C(=C(/CS)n1nnnc1Sc1nn[nH]n1)c1nnno1: 1.1

**C11H12O3S (±0.2 kcal/mol)**

C=C(CO/C=C\c1cccs1)CC(=O)O: 0.0
C=C(CO/C=C/c1cccs1)CC(=O)O: 1.2

**C12H11NS (±0.6 kcal/mol)**

Nc1ccc(-c2ccccc2)c(S)c1: 0.0
Cc1ccc(-c2cccnc2S)cc1: 2.6
CSc1cncc(-c2ccccc2)c1: 8.6
Sc1cncc(Cc2ccccc2)c1: 8.8
CSc1ccncc1-c1ccccc1: 9.5
C=Cc1ccc2ccc(SC)nc2c1: 9.8
C=Cc1ccc2ccc(SC)cc2n1: 12.1
C=Cc1ccc(-c2ccc(N)cc2)s1: 13.9
Sc1ccc2ccc(C3CC3)nc2c1: 16.9
Sc1ccc2ccc(C3CC3)cc2n1: 17.3
C=CCc1ccc(-c2ccncc2)s1: 24.6
c1cc(-c2ccc(C3CC3)s2)ccn1: 30.2